Distorted molecules, calculated positions (Å) and forces (meV/Å, ±9). Atoms in the order of the SMILES, hydrogens last

O/C(=C/c1ccccc1)C[C@@H]1CO1

Energy above the relaxed shape: 1656 meV

atom x y z Fx Fy Fz
O1 0.699 0.275 -2.953 692 3556 1141
C2 0.561 0.182 -1.520 1417 1969 -4554
C3 -0.013 -0.895 -1.176 -3833 -5517 2898
C4 -0.309 -1.335 0.269 1440 -866 -1786
C5 -0.696 -0.469 1.261 -1229 4180 -1599
C6 -0.961 -0.792 2.548 281 -2754 2691
C7 -0.737 -2.179 2.935 -692 3860 -3457
C8 -0.431 -3.010 1.870 1329 -5000 4768
C9 -0.105 -2.702 0.630 -965 3903 -2499
C10 1.307 1.163 -0.751 1158 -411 1627
C11 0.842 2.567 -0.827 -1340 761 -2213
C12 -0.508 2.887 -1.373 538 -169 377
O13 0.592 3.036 -2.258 535 -247 1065
H14 0.900 1.291 -3.111 -675 -2781 272
H15 -0.459 -1.649 -1.925 1068 1569 935
H16 -0.957 0.632 0.958 676 -2079 435
H17 -1.308 -0.072 3.300 226 -223 -543
H18 -0.916 -2.500 3.892 -275 -872 1974
H19 -0.179 -4.088 2.224 -774 1580 -833
H20 0.121 -3.355 -0.154 527 -1218 -620
H21 1.298 0.842 0.317 43 280 -628
H22 2.349 1.044 -1.097 -219 445 188
H23 1.347 3.336 -0.272 134 9 220
H24 -1.173 2.076 -1.637 -46 -117 121
H25 -0.990 3.806 -1.079 -19 143 17

C=C/C=C(/CF)C(=O)CN

Energy above the relaxed shape: 181 meV

atom x y z Fx Fy Fz
C1 1.881 1.532 -2.757 6 2 -25
C2 1.158 0.747 -1.947 -7 14 35
C3 0.672 1.247 -0.674 0 -28 -40
C4 -0.057 0.598 0.259 -9 14 31
C5 -0.381 1.301 1.539 15 -8 -22
F6 -1.763 1.400 1.697 -10 7 -1
C7 -0.527 -0.811 0.100 -2 -7 -38
O8 -0.633 -1.344 -0.987 11 23 32
C9 -0.849 -1.586 1.373 -96 9 -82
N10 -1.308 -2.941 1.165 -2765 26 -1122
H11 2.112 2.555 -2.487 2 -1 0
H12 2.248 1.173 -3.707 -3 3 13
H13 0.913 -0.265 -2.227 -2 -11 -4
H14 0.962 2.268 -0.445 7 22 8
H15 0.024 2.311 1.534 -5 -5 5
H16 -0.005 0.768 2.412 3 -4 6
H17 0.056 -1.596 1.989 3 -31 -9
H18 -1.595 -1.030 1.941 6 7 4
H19 -0.695 -3.403 0.506 -88 -2 -108
H20 -2.303 -2.918 0.668 2932 -30 1318